Bonds broken and formed, calculated (isolated molecules, 298.15 K, bond dissociation enthalpies in kJ/mol, ±2 kJ/mol)

OCc1ccnc(S)n1 + hydrogen chloride, Cl → OC(Cl)c1ccnc(S)n1 + hydrogen, [H][H]
Broken: C-H in OCc1ccnc(S)n1 330, Cl-H in hydrogen chloride, Cl 431
Formed: C-Cl in OC(Cl)c1ccnc(S)n1 276, H-H in hydrogen, [H][H] 435
ΔH = 761 - 711 = 50 kJ/mol